**Calculated tautomers (gas phase, 298.15 K, ±0.03 eV)**

{"tautomer_a": "CC(=O)C1=CC=CC(=S)C1F", "tautomer_b": "CC(=O)c1cccc(S)c1F", "delta_h_a_to_b_ev": -1.244, "delta_g_a_to_b_ev": -1.238}
{"tautomer_a": "C=C(O)c1cccc(S)c1F", "tautomer_b": "CC(=O)c1cccc(S)c1F", "delta_h_a_to_b_ev": -0.511, "delta_g_a_to_b_ev": -0.522}
{"tautomer_a": "C=C(O)C1=CC=CC(=S)C1F", "tautomer_b": "CC(=O)c1cccc(S)c1F", "delta_h_a_to_b_ev": -1.653, "delta_g_a_to_b_ev": -1.671}
{"tautomer_a": "CCC1C=C(O)N(S(C)(=O)=O)CC1", "tautomer_b": "CCC1CCN(S(C)(=O)=O)C(=O)C1", "delta_h_a_to_b_ev": -0.703, "delta_g_a_to_b_ev": -0.723}
{"tautomer_a": "Cc1ccc(C(S)=CC(C)(C)C)cc1", "tautomer_b": "Cc1ccc(C(=S)CC(C)(C)C)cc1", "delta_h_a_to_b_ev": -0.190, "delta_g_a_to_b_ev": -0.159}
{"tautomer_a": "C=C1C=CC(C(=S)CC(C)(C)C)C=C1", "tautomer_b": "Cc1ccc(C(=S)CC(C)(C)C)cc1", "delta_h_a_to_b_ev": -1.386, "delta_g_a_to_b_ev": -1.421}
{"tautomer_a": "C=c1ccc(=C(S)CC(C)(C)C)cc1", "tautomer_b": "Cc1ccc(C(=S)CC(C)(C)C)cc1", "delta_h_a_to_b_ev": -0.871, "delta_g_a_to_b_ev": -0.891}
{"tautomer_a": "C=C1C=CC(C(S)=CC(C)(C)C)C=C1", "tautomer_b": "Cc1ccc(C(=S)CC(C)(C)C)cc1", "delta_h_a_to_b_ev": -1.378, "delta_g_a_to_b_ev": -1.369}